## Isomers, calculated (isolated molecules, 298.15 K)

### C16H27NO4S (±0.3 kcal/mol)

isomer                                                                  enthalpy above the lowest of these (kcal/mol)
CC(=O)[C@@H]1[C@@H](CCO)CC[C@]2(C(C)C)C[C@@H]([N+](=O)[O-])SC[C@H]12    0.0
CC(=O)[C@@H]1[C@@H](CCO)CC[C@@]2(C(C)C)C[C@@H]([N+](=O)[O-])SC[C@@H]12  3.4
CC(=O)[C@@H]1[C@@H](CCO)CC[C@]2(C(C)C)C[C@@H]([N+](=O)[O-])SC[C@@H]12   4.1
CC(=O)[C@@H]1[C@@H](CCO)CC[C@@]2(C(C)C)C[C@@H]([N+](=O)[O-])SC[C@H]12   8.2

### C7H11F3N2O (±0.6 kcal/mol)

isomer                         enthalpy above the lowest of these (kcal/mol)
CC(=O)N[C@@H]1CCN(C(F)(F)F)C1  0.0
CC(=O)N1CCN(C(F)(F)F)CC1       4.8
N[C@@H](C(=O)NCC(F)(F)F)C1CC1  18.5
CC(=O)NN1CC[C@@H](C(F)(F)F)C1  21.9
N[C@@H](C(=O)NCC1CC1)C(F)(F)F  21.9

### C11H15BrN4O5 (±0.3 kcal/mol)

isomer                                                       enthalpy above the lowest of these (kcal/mol)
CCO[C@@H]1c2n[nH]cc2[C@@H](OC[N+](=O)[O-])[C@]1(Br)NC(C)=O   0.0
CCO[C@@H]1c2n[nH]cc2[C@H](OC[N+](=O)[O-])[C@]1(Br)NC(C)=O    0.1
CCO[C@@H]1c2n[nH]cc2[C@@H](OC[N+](=O)[O-])[C@@]1(Br)NC(C)=O  3.7
CCO[C@@H]1c2n[nH]cc2[C@H](OC[N+](=O)[O-])[C@@]1(Br)NC(C)=O   6.5

### C8H16Br2FN3O2S (±0.3 kcal/mol)

isomer                                                 enthalpy above the lowest of these (kcal/mol)
CC[C@@]1(NN)[C@@H](Br)C[C@@](F)(Br)N[C@@H]1S(C)(=O)=O  0.0
CC[C@@]1(NN)[C@H](Br)C[C@@](F)(Br)N[C@H]1S(C)(=O)=O    0.8
CC[C@@]1(NN)[C@@H](Br)C[C@](F)(Br)N[C@@H]1S(C)(=O)=O   1.3
CC[C@@]1(NN)[C@H](Br)C[C@@](F)(Br)N[C@@H]1S(C)(=O)=O   1.4

### C5H8BrNO2 (±0.19 kcal/mol)

isomer            enthalpy above the lowest of these (kcal/mol)
COC(=O)C/C=N/CBr  0.0
COC(=O)C/C=N\CBr  2.7

### C9H14O2 (±0.5 kcal/mol)

isomer                    enthalpy above the lowest of these (kcal/mol)
CC(C)(C)CC#CCC(=O)O       0.0
C=CC[C@@H](C=C)O/C=C/CO   37.6
C=CC/C=C\O[C@@H](C=C)OC   41.9
C=CC(C=C)O/C=C/COC        48.7
C=C[C@@H](O/C=C/OC)C1CC1  55.4